Calculated positions (Å), a relaxed molecule. Atoms in the order of the SMILES, hydrogens last

[SiH3]C1COOC1

Bonds of each atom but hydrogen, with their lengths:
Si1: C2 1.874, H7 1.476, H8 1.477, H9 1.477
C2: Si1 1.874, C3 1.534, C6 1.545, H10 1.089
C3: C2 1.534, O4 1.418, H11 1.088, H12 1.093
O4: C3 1.418, O5 1.454
O5: O4 1.454, C6 1.423
C6: C2 1.545, O5 1.423, H13 1.091, H14 1.090

Angles: Si1–C2–C3 114°, Si1–C2–C6 114°, C3–C2–C6 100°, C2–C3–O4 105°, C3–O4–O5 101°, O4–O5–C6 103°, C2–C6–O5 106°

{"atoms": ["Si", "C", "C", "O", "O", "C", "H", "H", "H", "H", "H", "H", "H", "H"],
 "positions": [[1.51, -0.127, 0.946], [-0.191, -0.42, 0.216], [-0.192, -0.558, -1.312], [-1.4, 0.057, -1.729], [-1.386, 1.27, -0.927], [-1.158, 0.773, 0.387], [1.426, -0.059, 2.418], [2.433, -1.215, 0.563], [2.028, 1.155, 0.427], [-0.639, -1.307, 0.661], [-0.238, -1.591, -1.652], [0.655, -0.048, -1.779], [-2.098, 0.457, 0.841], [-0.748, 1.617, 0.942]]}